**Bonds broken and formed (calculated, gas phase, 298.15 K, bond dissociation enthalpies in kcal/mol, machine-learned potential, ±0.6 kcal/mol)**

C#Cc1cccc(CCN(C)C)c1 + ClCl (chlorine) → Cl (hydrogen chloride) + C#Cc1cccc(CCN(C)CCl)c1; broken H-C in C#Cc1cccc(CCN(C)C)c1 92.0, Cl-Cl in ClCl (chlorine) 57.8; formed H-Cl in Cl (hydrogen chloride) 103.0, C-Cl in C#Cc1cccc(CCN(C)CCl)c1 81.5; ΔH 149.8 - 184.5 = -34.7 kcal/mol